# Bond strengths (computed, gas phase, 298.15 K, some bonds left out, from a machine-learned potential, ±0.4 kcal/mol)

## CC(O)(O)S

bond: radicals formed; bond dissociation enthalpy (kcal/mol)
C-C: [CH3] (methyl radical) + O[C](O)S; 86.8
C-O: C[C](O)S + [OH] (hydroxyl radical); 95.0
C-S: C[C](O)O + [SH] (sulfanyl radical); 71.5
C-H: [CH2]C(O)(O)S + [H] (hydrogen atom); 101.8
S-H: CC(O)(O)[S] + [H] (hydrogen atom); 88.4

## NS(=O)(=O)c1conn1

N-S: [NH2] (amino radical) + O=[S](=O)c1conn1; 80.1
C-S: N[S](=O)=O + [c]1conn1; 88.4
N-H: [NH]S(=O)(=O)c1conn1 + [H] (hydrogen atom); 107.8

## CC(=O)CC=O

C-C: [CH3] (methyl radical) + O=[C]CC=O; 85.0
C-C: C[C]=O (acetyl radical) + [CH2]C=O; 74.7
C-C: [CH2]C(C)=O + [CH]=O (formyl radical); 76.0
C-H: [CH2]C(=O)CC=O + [H] (hydrogen atom); 95.9
C-H: CC(=O)[CH]C=O + [H] (hydrogen atom); 89.5
C-H: CC(=O)C[C]=O + [H] (hydrogen atom); 89.0

## COCCC(=O)Cl

C-O: [CH3] (methyl radical) + [O]CCC(=O)Cl; 84.4
C-O: C[O] (methoxy radical) + [CH2]CC(=O)Cl; 85.5
C-C: [CH2]OC + [CH2]C(=O)Cl; 82.3
C-C: [CH2]COC + O=[C]Cl; 87.3
C-Cl: COCC[C]=O + [Cl] (chlorine atom); 84.5
C-H: [CH2]OCCC(=O)Cl + [H] (hydrogen atom); 96.7
C-H: CO[CH]CC(=O)Cl + [H] (hydrogen atom); 94.9
C-H: COC[CH]C(=O)Cl + [H] (hydrogen atom); 94.1